# Calculated bond lengths and angles (gas phase, atoms numbered as in the SMILES, hydrogens last)

## C(=C\C1CCC1)/CCc1ccccc1

bond,length (Å)
C1=C2,1.334
C2-C3,1.484
C3-C4,1.553
C4-C5,1.543
C5-C6,1.543
C1-C7,1.496
C7-C8,1.542
C8-C9,1.503
C9:C10,1.395
C10:C11,1.390
C11:C12,1.391
C12:C13,1.390
C13:C14,1.391
C6-C3,1.550
C14:C9,1.394
C1-H15,1.087
C2-H16,1.089
C3-H17,1.092
C4-H18,1.088
C4-H19,1.091
C5-H20,1.089
C5-H21,1.087
C6-H22,1.088
C6-H23,1.091
C7-H24,1.092
C7-H25,1.092
C8-H26,1.091
C8-H27,1.092
C10-H28,1.083
C11-H29,1.081
C12-H30,1.081
C13-H31,1.081
C14-H32,1.082

angle,value (degrees)
C2-C1-C7,124.0
C1-C2-C3,125.4
C2-C3-C4,117.8
C2-C3-C6,119.1
C4-C3-C6,87.4
C3-C4-C5,88.5
C4-C5-C6,88.0
C5-C6-C3,88.6
C1-C7-C8,111.9
C7-C8-C9,111.7
C8-C9-C10,120.3
C8-C9-C14,121.2
C10-C9-C14,118.4
C9-C10-C11,120.9

## C(=C\[C@H]1CO1)/CC1CC1

bond,length (Å)
C1=C2,1.334
C2-C3,1.471
C3-C4,1.464
C4-O5,1.426
C1-C6,1.500
C6-C7,1.503
C7-C8,1.500
C8-C9,1.505
O5-C3,1.438
C9-C7,1.502
C1-H10,1.086
C2-H11,1.084
C3-H12,1.085
C4-H13,1.083
C4-H14,1.083
C6-H15,1.095
C6-H16,1.094
C7-H17,1.082
C8-H18,1.080
C8-H19,1.079
C9-H20,1.079
C9-H21,1.080

angle,value (degrees)
C2-C1-C6,125.7
C1-C2-C3,122.5
C2-C3-C4,121.4
C2-C3-O5,116.3
C4-C3-O5,58.9
C3-C4-O5,59.6
C4-O5-C3,61.5
C1-C6-C7,114.9
C6-C7-C8,118.9
C6-C7-C9,119.2
C8-C7-C9,60.2
C7-C8-C9,59.9
C8-C9-C7,59.9

## C(=C/[C@H]1CO1)/CCc1ccccc1

bond,length (Å)
C1=C2,1.337
C2-C3,1.472
C3-C4,1.464
C4-O5,1.427
C1-C6,1.499
C6-C7,1.542
C7-C8,1.503
C8:C9,1.396
C9:C10,1.390
C10:C11,1.391
C11:C12,1.390
C12:C13,1.391
O5-C3,1.439
C13:C8,1.394
C1-H14,1.085
C2-H15,1.084
C3-H16,1.082
C4-H17,1.082
C4-H18,1.083
C6-H19,1.091
C6-H20,1.091
C7-H21,1.091
C7-H22,1.091
C9-H23,1.083
C10-H24,1.081
C11-H25,1.081
C12-H26,1.081
C13-H27,1.082

angle,value (degrees)
C2-C1-C6,126.4
C1-C2-C3,125.7
C2-C3-C4,120.3
C2-C3-O5,115.5
C4-C3-O5,58.9
C3-C4-O5,59.7
C4-O5-C3,61.5
C1-C6-C7,112.3
C6-C7-C8,112.1
C7-C8-C9,120.2
C7-C8-C13,121.2
C9-C8-C13,118.5
C8-C9-C10,120.9
C9-C10-C11,120.0

## C(=C/[C@H]1CO1)/Cc1ccco1

bond,length (Å)
C1=C2,1.335
C2-C3,1.473
C3-C4,1.466
C4-O5,1.424
C1-C6,1.504
C6-C7,1.491
C7:C8,1.357
C8:C9,1.434
C9:C10,1.353
C10:O11,1.362
O5-C3,1.439
O11:C7,1.364
C1-H12,1.082
C2-H13,1.084
C3-H14,1.083
C4-H15,1.083
C4-H16,1.082
C6-H17,1.092
C6-H18,1.090
C8-H19,1.075
C9-H20,1.075
C10-H21,1.074

angle,value (degrees)
C2-C1-C6,125.2
C1-C2-C3,125.2
C2-C3-C4,120.7
C2-C3-O5,114.7
C4-C3-O5,58.7
C3-C4-O5,59.7
C4-O5-C3,61.6
C1-C6-C7,111.8
C6-C7-C8,133.6
C6-C7-O11,116.1
C8-C7-O11,110.2
C7-C8-C9,106.3
C8-C9-C10,106.1
C9-C10-O11,110.6

## C(=C/Cc1ccccc1)/COc1ccccc1

bond,length (Å)
C1=C2,1.335
C2-C3,1.499
C3-C4,1.513
C4:C5,1.394
C5:C6,1.390
C6:C7,1.391
C7:C8,1.390
C8:C9,1.391
C1-C10,1.497
C10-O11,1.424
O11-C12,1.364
C12:C13,1.392
C13:C14,1.395
C14:C15,1.387
C15:C16,1.394
C16:C17,1.385
C9:C4,1.395
C17:C12,1.396
C1-H18,1.084
C2-H19,1.085
C3-H20,1.093
C3-H21,1.092
C5-H22,1.083
C6-H23,1.081
C7-H24,1.081
C8-H25,1.081
C9-H26,1.082
C10-H27,1.089
C10-H28,1.091
C13-H29,1.078
C14-H30,1.082
C15-H31,1.080
C16-H32,1.081
C17-H33,1.080

angle,value (degrees)
C2-C1-C10,127.4
C1-C2-C3,127.4
C2-C3-C4,113.0
C3-C4-C5,120.2
C3-C4-C9,121.1
C5-C4-C9,118.7
C4-C5-C6,120.9
C5-C6-C7,120.1
C6-C7-C8,119.5
C7-C8-C9,120.3
C8-C9-C4,120.6
C1-C10-O11,111.4
C10-O11-C12,117.8
O11-C12-C13,124.7

## C(=C\Oc1ccccc1)/CC1CCC1

bond,length (Å)
C1=C2,1.329
C2-O3,1.373
O3-C4,1.370
C4:C5,1.390
C5:C6,1.393
C6:C7,1.388
C7:C8,1.393
C8:C9,1.387
C1-C10,1.496
C10-C11,1.518
C11-C12,1.545
C12-C13,1.545
C13-C14,1.544
C9:C4,1.392
C14-C11,1.546
C1-H15,1.084
C2-H16,1.085
C5-H17,1.080
C6-H18,1.081
C7-H19,1.080
C8-H20,1.081
C9-H21,1.080
C10-H22,1.094
C10-H23,1.094
C11-H24,1.093
C12-H25,1.092
C12-H26,1.088
C13-H27,1.087
C13-H28,1.089
C14-H29,1.088
C14-H30,1.091

angle,value (degrees)
C2-C1-C10,122.8
C1-C2-O3,121.4
C2-O3-C4,116.8
O3-C4-C5,123.0
O3-C4-C9,116.4
C5-C4-C9,120.7
C4-C5-C6,119.1
C5-C6-C7,120.7
C6-C7-C8,119.4
C7-C8-C9,120.5
C8-C9-C4,119.5
C1-C10-C11,111.8
C10-C11-C12,118.3
C10-C11-C14,119.0